## Calculated bond strengths (gas phase, 298.15 K, from a machine-learned potential, ±2 kJ/mol)

### O=CCNC(=O)c1cccc(C(F)(F)F)c1

{"bond": "C-C", "radicals_formed": "[CH]=O + [CH2]NC(=O)c1cccc(C(F)(F)F)c1", "bond_dissociation_enthalpy_kj_per_mol": 324.4}
{"bond": "C-H", "radicals_formed": "O=C[CH]NC(=O)c1cccc(C(F)(F)F)c1 + [H]", "bond_dissociation_enthalpy_kj_per_mol": 335.9}
{"bond": "C-N", "radicals_formed": "[CH2]C=O + [NH]C(=O)c1cccc(C(F)(F)F)c1", "bond_dissociation_enthalpy_kj_per_mol": 371.2}
{"bond": "C-H", "radicals_formed": "O=[C]CNC(=O)c1cccc(C(F)(F)F)c1 + [H]", "bond_dissociation_enthalpy_kj_per_mol": 384.8}
{"bond": "C-N", "radicals_formed": "[NH]CC=O + O=[C]c1cccc(C(F)(F)F)c1", "bond_dissociation_enthalpy_kj_per_mol": 410.3}
{"bond": "C-C", "radicals_formed": "O=[C]NCC=O + FC(F)(F)c1c[c]ccc1", "bond_dissociation_enthalpy_kj_per_mol": 427.4}
{"bond": "N-H", "radicals_formed": "O=CC[N]C(=O)c1cccc(C(F)(F)F)c1 + [H]", "bond_dissociation_enthalpy_kj_per_mol": 456.1}
{"bond": "C-C", "radicals_formed": "O=CCNC(=O)c1c[c]ccc1 + F[C](F)F", "bond_dissociation_enthalpy_kj_per_mol": 460.3}
{"bond": "C-H", "radicals_formed": "O=CCNC(=O)c1[c]ccc(C(F)(F)F)c1 + [H]", "bond_dissociation_enthalpy_kj_per_mol": 467.2}
{"bond": "C-H", "radicals_formed": "O=CCNC(=O)c1[c]c(C(F)(F)F)ccc1 + [H]", "bond_dissociation_enthalpy_kj_per_mol": 471.0}
{"bond": "C-H", "radicals_formed": "O=CCNC(=O)c1c[c]cc(C(F)(F)F)c1 + [H]", "bond_dissociation_enthalpy_kj_per_mol": 474.7}
{"bond": "C-H", "radicals_formed": "O=CCNC(=O)c1cc[c]c(C(F)(F)F)c1 + [H]", "bond_dissociation_enthalpy_kj_per_mol": 478.3}
{"bond": "C-F", "radicals_formed": "O=CCNC(=O)c1cccc([C](F)F)c1 + [F]", "bond_dissociation_enthalpy_kj_per_mol": 498.4}

### ON=Cn1cc(Cl)cn1

{"bond": "N-O", "radicals_formed": "[OH] + [N]=Cn1cc(Cl)cn1", "bond_dissociation_enthalpy_kj_per_mol": 268.3}
{"bond": "O-H", "radicals_formed": "[O]N=Cn1cc(Cl)cn1 + [H]", "bond_dissociation_enthalpy_kj_per_mol": 361.8}
{"bond": "C-N", "radicals_formed": "[CH]=NO + ClC1=C[N]N=C1", "bond_dissociation_enthalpy_kj_per_mol": 415.9}
{"bond": "C-Cl", "radicals_formed": "ON=Cn1c[c]cn1 + [Cl]", "bond_dissociation_enthalpy_kj_per_mol": 421.9}
{"bond": "C-H", "radicals_formed": "ON=[C]n1cc(Cl)cn1 + [H]", "bond_dissociation_enthalpy_kj_per_mol": 465.5}
{"bond": "C-H", "radicals_formed": "ON=Cn1cc(Cl)[c]n1 + [H]", "bond_dissociation_enthalpy_kj_per_mol": 497.1}
{"bond": "C-H", "radicals_formed": "ON=Cn1[c]c(Cl)cn1 + [H]", "bond_dissociation_enthalpy_kj_per_mol": 507.2}